Bond strengths (calculated, isolated molecules, 298.15 K, ±0.03 eV):

**CCc1cccc(C=CCOC(C)=O)c1**

bond: radicals formed; bond dissociation enthalpy (eV)
C-O: [CH2]C=Cc1cccc(CC)c1 + CC([O])=O; 3.007
C-C: methyl radical ([CH3]) + [CH2]c1cccc(C=CCOC(C)=O)c1; 3.362
C-H: CCc1cccc(C=C[CH]OC(C)=O)c1 + hydrogen atom ([H]); 3.431
C-H: C[CH]c1cccc(C=CCOC(C)=O)c1 + hydrogen atom ([H]); 3.799
C-C: CCc1cccc(C=CCO[C]=O)c1 + methyl radical ([CH3]); 4.076
C-H: [CH2]C(=O)OCC=Cc1cccc(CC)c1 + hydrogen atom ([H]); 4.273
C-O: CCc1cccc(C=CC[O])c1 + acetyl radical (C[C]=O); 4.345
C-C: [CH]=Cc1cccc(CC)c1 + [CH2]OC(C)=O; 4.347
C-H: [CH2]Cc1cccc(C=CCOC(C)=O)c1 + hydrogen atom ([H]); 4.408
C-C: ethyl radical ([CH2]C) + CC(=O)OCC=Cc1c[c]ccc1; 4.433
C-H: CCc1cccc([C]=CCOC(C)=O)c1 + hydrogen atom ([H]); 4.517
C-H: CCc1cccc(C=[C]COC(C)=O)c1 + hydrogen atom ([H]); 4.779
C-H: CCc1c[c]cc(C=CCOC(C)=O)c1 + hydrogen atom ([H]); 4.878
C-H: CCc1cc[c]c(C=CCOC(C)=O)c1 + hydrogen atom ([H]); 4.884
C-H: CCc1[c]c(C=CCOC(C)=O)ccc1 + hydrogen atom ([H]); 4.891
C-H: CCc1[c]ccc(C=CCOC(C)=O)c1 + hydrogen atom ([H]); 4.893
C-C: CCc1c[c]ccc1 + [CH]=CCOC(C)=O; 5.073

**C=CCNS(=O)(=O)c1cccc(O)c1**

N-S: C=CC[NH] + O=[S](=O)c1cccc(O)c1; 3.232
C-N: allyl radical ([CH2]C=C) + [NH]S(=O)(=O)c1cccc(O)c1; 3.339
C-H: C=C[CH]NS(=O)(=O)c1cccc(O)c1 + hydrogen atom ([H]); 3.495
C-S: C=CCN[S](=O)=O + Oc1c[c]ccc1; 3.681
O-H: C=CCNS(=O)(=O)c1cccc([O])c1 + hydrogen atom ([H]); 3.874
C-C: vinyl radical ([CH]=C) + [CH2]NS(=O)(=O)c1cccc(O)c1; 4.150
N-H: C=CC[N]S(=O)(=O)c1cccc(O)c1 + hydrogen atom ([H]); 4.486
C-H: C=[C]CNS(=O)(=O)c1cccc(O)c1 + hydrogen atom ([H]); 4.754
C-H: [CH]=CCNS(=O)(=O)c1cccc(O)c1 + hydrogen atom ([H]); 4.821
C-O: C=CCNS(=O)(=O)c1c[c]ccc1 + hydroxyl radical ([OH]); 4.839
C-H: C=CCNS(=O)(=O)c1c[c]cc(O)c1 + hydrogen atom ([H]); 4.905
C-H: C=CCNS(=O)(=O)c1cc[c]c(O)c1 + hydrogen atom ([H]); 4.929
C-H: C=CCNS(=O)(=O)c1[c]c(O)ccc1 + hydrogen atom ([H]); 4.973
C-H: C=CCNS(=O)(=O)c1[c]ccc(O)c1 + hydrogen atom ([H]); 4.999

**CCc1cccc(OCC(C)(C)C)c1**

C-O: CCc1cccc([O])c1 + [CH2]C(C)(C)C; 2.961
C-C: methyl radical ([CH3]) + [CH2]c1cccc(OCC(C)(C)C)c1; 3.356
C-C: [CH2]Oc1cccc(CC)c1 + tert-butyl radical (C[C](C)C); 3.738
C-H: C[CH]c1cccc(OCC(C)(C)C)c1 + hydrogen atom ([H]); 3.781
C-C: CCc1cccc(OC[C](C)C)c1 + methyl radical ([CH3]); 3.845
C-H: CCc1cccc(O[CH]C(C)(C)C)c1 + hydrogen atom ([H]); 4.204
C-O: CCc1c[c]ccc1 + CC(C)(C)C[O]; 4.396
C-H: [CH2]Cc1cccc(OCC(C)(C)C)c1 + hydrogen atom ([H]); 4.405
C-C: ethyl radical ([CH2]C) + CC(C)(C)COc1c[c]ccc1; 4.419
C-H: [CH2]C(C)(C)COc1cccc(CC)c1 + hydrogen atom ([H]); 4.448
C-H: CCc1c[c]cc(OCC(C)(C)C)c1 + hydrogen atom ([H]); 4.867
C-H: CCc1[c]c(OCC(C)(C)C)ccc1 + hydrogen atom ([H]); 4.877
C-H: CCc1cc[c]c(OCC(C)(C)C)c1 + hydrogen atom ([H]); 4.894
C-H: CCc1[c]ccc(OCC(C)(C)C)c1 + hydrogen atom ([H]); 4.921